**Bond dissociation enthalpy by substituent, computed (gas phase, 298.15 K, ±1.8 kJ/mol)**

| substituent | molecule | product | bond dissociation enthalpy (kJ/mol) |
| --- | --- | --- | --- |
| vinyl | C=CCC(=O)N(C)C | C=C[CH]C(=O)N(C)C + [H] | 344.6 |
| oxiranyl | CN(C)C(=O)CC1CO1 | CN(C)C(=O)[CH]C1CO1 + [H] | 392.2 |
| tert-butyl | CN(C)C(=O)CC(C)(C)C | CN(C)C(=O)[CH]C(C)(C)C + [H] | 397.9 |
| nitro | CN(C)C(=O)C[N+](=O)[O-] | CN(C)C(=O)[CH][N+](=O)[O-] + [H] | 405.0 |
| methylsulfonyl | CN(C)C(=O)CS(C)(=O)=O | CN(C)C(=O)[CH]S(C)(=O)=O + [H] | 422.9 |

| substituent | molecule | product | bond dissociation enthalpy (kJ/mol) |
| --- | --- | --- | --- |
| aminomethyl | NCc1ccc(F)[nH]1 | NCc1c[c]c(F)[nH]1 + [H] | 506.4 |
| isopropyl | CC(C)c1ccc(F)[nH]1 | CC(C)c1c[c]c(F)[nH]1 + [H] | 506.6 |
| methyl | Cc1ccc(F)[nH]1 | Cc1c[c]c(F)[nH]1 + [H] | 506.8 |
| mercapto | Fc1ccc(S)[nH]1 | Fc1[c]cc(S)[nH]1 + [H] | 506.8 |
| H | Fc1ccc[nH]1 | Fc1[c]cc[nH]1 + [H] | 507.1 |

| substituent | molecule | product | bond dissociation enthalpy (kJ/mol) |
| --- | --- | --- | --- |
| dimethylphosphoryl | CN(C)CCP(C)(C)=O | CN(C)[CH]CP(C)(C)=O + [H] | 381.9 |
| H | CCN(C)C | C[CH]N(C)C + [H] | 384.6 |
| chloromethyl | CN(C)CCCCl | CN(C)[CH]CCCl + [H] | 384.8 |
| propargyl | C#CCCCN(C)C | C#CCC[CH]N(C)C + [H] | 385.6 |
| aminomethyl | CN(C)CCCN | CN(C)[CH]CCN + [H] | 388.1 |